# Enthalpies of isomers of C11H19NO (computed, gas phase, 298.15 K, machine-learned potential, ±0.2 kcal/mol)

| isomer | ΔH relative to the lowest isomer listed (kcal/mol) |
| --- | --- |
| NC(=O)[C@@H]1CCC[C@H]2CCC[C@H]2C1 | 1.6 |
| NC(=O)[C@@H]1CCC[C@@H]2CCC[C@@H]2C1 | 0.0 |
| NC(=O)[C@@H]1CCC[C@H]2CCC[C@@H]2C1 | 0.7 |
| NC(=O)[C@@H]1CCC[C@@H]2CCC[C@H]2C1 | 0.6 |